**Enthalpies of homolysis (calculated, gas phase, 298.15 K, ±0.6 kcal/mol)**

CN(Cc1ccc(F)cc1)C(=O)CF:

bond: radicals formed; enthalpy of homolysis (kcal/mol)
C-N: C[N]C(=O)CF + [CH2]c1ccc(F)cc1; 79.0
C-C: CN([C]=O)Cc1ccc(F)cc1 + [CH2]F; 84.1
C-H: CN([CH]c1ccc(F)cc1)C(=O)CF + hydrogen atom ([H]); 87.4
C-N: methyl radical ([CH3]) + O=C(CF)[N]Cc1ccc(F)cc1; 90.8
C-N: C[N]Cc1ccc(F)cc1 + O=[C]CF; 92.2
C-H: [CH2]N(Cc1ccc(F)cc1)C(=O)CF + hydrogen atom ([H]); 93.9
C-H: CN(Cc1ccc(F)cc1)C(=O)[CH]F + hydrogen atom ([H]); 94.8
C-C: [CH2]N(C)C(=O)CF + Fc1cc[c]cc1; 97.2
C-F: [CH2]C(=O)N(C)Cc1ccc(F)cc1 + fluorine atom ([F]); 106.0
C-H: CN(Cc1[c]cc(F)cc1)C(=O)CF + hydrogen atom ([H]); 112.8
C-H: CN(Cc1c[c]c(F)cc1)C(=O)CF + hydrogen atom ([H]); 115.1
C-F: CN(Cc1cc[c]cc1)C(=O)CF + fluorine atom ([F]); 126.6

CN(Cc1ccc(F)cc1)C(=O)C[SiH3]:

C-N: C[N]C(=O)C[SiH3] + [CH2]c1ccc(F)cc1; 78.1
C-Si: [CH2]C(=O)N(C)Cc1ccc(F)cc1 + [SiH3]; 84.6
C-C: CN([C]=O)Cc1ccc(F)cc1 + [CH2][SiH3]; 84.6
C-H: CN([CH]c1ccc(F)cc1)C(=O)C[SiH3] + hydrogen atom ([H]); 85.9
C-N: methyl radical ([CH3]) + O=C(C[SiH3])[N]Cc1ccc(F)cc1; 90.0
C-N: C[N]Cc1ccc(F)cc1 + O=[C]C[SiH3]; 91.3
Si-H: CN(Cc1ccc(F)cc1)C(=O)C[SiH2] + hydrogen atom ([H]); 92.7
C-H: [CH2]N(Cc1ccc(F)cc1)C(=O)C[SiH3] + hydrogen atom ([H]); 92.9
C-H: CN(Cc1ccc(F)cc1)C(=O)[CH][SiH3] + hydrogen atom ([H]); 96.1
C-C: [CH2]N(C)C(=O)C[SiH3] + Fc1cc[c]cc1; 96.7
C-H: CN(Cc1[c]cc(F)cc1)C(=O)C[SiH3] + hydrogen atom ([H]); 112.7
C-H: CN(Cc1c[c]c(F)cc1)C(=O)C[SiH3] + hydrogen atom ([H]); 115.0
C-F: CN(Cc1cc[c]cc1)C(=O)C[SiH3] + fluorine atom ([F]); 126.5

CN(Cc1ccc(N)cc1)C(=O)CCl:

C-N: C[N]C(=O)CCl + [CH2]c1ccc(N)cc1; 77.8
C-Cl: [CH2]C(=O)N(C)Cc1ccc(N)cc1 + chlorine atom ([Cl]); 78.7
C-C: CN([C]=O)Cc1ccc(N)cc1 + [CH2]Cl; 81.1
C-H: CN([CH]c1ccc(N)cc1)C(=O)CCl + hydrogen atom ([H]); 85.4
C-N: methyl radical ([CH3]) + Nc1ccc(C[N]C(=O)CCl)cc1; 90.0
N-H: CN(Cc1ccc([NH])cc1)C(=O)CCl + hydrogen atom ([H]); 90.8
C-N: C[N]Cc1ccc(N)cc1 + O=[C]CCl; 92.7
C-H: [CH2]N(Cc1ccc(N)cc1)C(=O)CCl + hydrogen atom ([H]); 93.3
C-H: CN(Cc1ccc(N)cc1)C(=O)[CH]Cl + hydrogen atom ([H]); 94.1
C-C: [CH2]N(C)C(=O)CCl + Nc1cc[c]cc1; 97.2
C-N: CN(Cc1cc[c]cc1)C(=O)CCl + amino radical ([NH2]); 104.4
C-H: CN(Cc1[c]cc(N)cc1)C(=O)CCl + hydrogen atom ([H]); 112.4
C-H: CN(Cc1c[c]c(N)cc1)C(=O)CCl + hydrogen atom ([H]); 113.2